# Dissociation curves (calculated, isolated molecules, molecules kept rigid in the shapes that they have in contact, zero with the same shapes far apart, machine-learned potential, ±0.4 kJ/mol)

## C[C@@H](CF)N=O and acetic acid (CC(=O)O), F···H

distance (Å)  energy (kJ/mol)
1.44          -6
1.64          -26
1.84          -30
2.04          -28
2.24          -24
2.54          -18
2.84          -13
3.34          -8
3.84          -5
4.84          -2
5.84          -1
7.84          0

## COCCBr and chlorobenzene (Clc1ccccc1), Br···C

distance (Å)  energy (kJ/mol)
3.43          -11
3.63          -20
3.83          -23
4.03          -21
4.23          -19
4.53          -14
4.83          -11
5.33          -6
5.83          -4
6.83          -2
7.83          -1
9.83          0

## C[C@@H](N)CC=O and OC=O, N···H

distance (Å)  energy (kJ/mol)
1.31          -20
1.51          -54
1.71          -61
1.91          -57
2.11          -50
2.41          -37
2.71          -27
3.21          -15
3.71          -9
4.71          -4
5.71          -2
7.71          0

## N/C=C/[C@@H]1CO1 and pyrrole (c1cc[nH]c1), N···H

distance (Å)  energy (kJ/mol)
1.71          -12
1.91          -25
2.11          -28
2.31          -27
2.51          -24
2.81          -18
3.11          -14
3.61          -8
4.11          -5
5.11          -2
6.11          -1
8.11          0

## COCC(N)=S and benzene (c1ccccc1), S···C

distance (Å)  energy (kJ/mol)
3.32          -15
3.52          -22
3.72          -23
3.92          -22
4.12          -20
4.42          -17
4.72          -14
5.22          -9
5.72          -6
6.72          -3
7.72          -2
9.72          0

## C/N=C/C=O and acetaldehyde (CC=O), O···C

distance (Å)  energy (kJ/mol)
2.55          -12
2.75          -19
2.95          -21
3.15          -20
3.35          -18
3.65          -14
3.95          -11
4.45          -8
4.95          -5
5.95          -3
6.95          -2
8.95          -1